**Vibrations, calculated (isolated molecules, harmonic)**

**C[Si](C)(C)[C@]12CCCCCN[C@@H]1CCCN2, C13H28N2Si**

Frequencies (harmonic, cm-1): 58, 74, 93, 130, 155, 167, 176, 188, 202, 209, 218, 226, 235, 240, 253, 265, 267, 298, 325, 346, 370, 390, 410, 446, 484, 511, 526, 567, 583, 659, 679, 688, 697, 738, 753, 756, 776, 779, 827, 853, 859, 862, 864, 874, 886, 892, 936, 954, 974, 989, 998, 1033, 1072, 1084, 1093, 1101, 1144, 1152, 1165, 1179, 1190, 1204, 1220, 1242, 1265, 1278, 1283, 1288, 1292, 1309, 1317, 1327, 1342, 1365, 1372, 1375, 1383, 1386, 1392, 1395, 1401, 1408, 1454, 1456, 1462, 1467, 1472, 1478, 1483, 1483, 1488, 1492, 1493, 1494, 1502, 1502, 1505, 1506, 2953, 2962, 2975, 3016, 3020, 3023, 3023, 3024, 3028, 3028, 3030, 3032, 3046, 3064, 3064, 3068, 3072, 3077, 3083, 3099, 3102, 3108, 3119, 3124, 3126, 3139, 3462, 3532
Zero-point energy: 1052.1 kJ/mol
Entropy at 298.15 K (vibrations below 60 cm^-1 counted as 60): 554.6 J/(mol K)
Rotational constants (GHz): 0.610, 0.432, 0.358

**C[Si](C)(C)[C@]12CCCN[C@@]1([N+](=O)[O-])[C@H](N)CNC2, C11H24N4O2Si**

Frequencies (harmonic, cm-1): 51, 95, 100, 121, 142, 159, 173, 181, 196, 216, 226, 234, 241, 244, 260, 268, 281, 293, 305, 324, 327, 348, 356, 401, 423, 474, 484, 494, 516, 558, 574, 644, 666, 682, 689, 701, 702, 740, 770, 783, 792, 814, 846, 851, 859, 871, 875, 883, 899, 911, 946, 962, 976, 998, 1025, 1055, 1067, 1103, 1116, 1151, 1164, 1170, 1196, 1203, 1223, 1238, 1248, 1278, 1284, 1294, 1299, 1323, 1326, 1344, 1353, 1377, 1389, 1394, 1408, 1417, 1440, 1460, 1467, 1469, 1473, 1477, 1480, 1489, 1494, 1498, 1499, 1521, 1523, 1533, 1605, 1658, 2967, 2986, 2989, 3020, 3024, 3027, 3030, 3051, 3060, 3075, 3082, 3092, 3094, 3095, 3101, 3103, 3112, 3123, 3142, 3153, 3522, 3536, 3541, 3611
Zero-point energy: 957.0 kJ/mol
Entropy at 298.15 K (vibrations below 60 cm^-1 counted as 60): 567.4 J/(mol K)
Rotational constants (GHz): 0.502, 0.396, 0.379

**C[Si](C)(C)[C@]12CCCN[C@@]1([N+](=O)[O-])[C@@H](N)CNC2, C11H24N4O2Si**

Frequencies (harmonic, cm-1): 42, 99, 109, 132, 137, 145, 163, 187, 191, 200, 204, 215, 228, 234, 240, 246, 260, 267, 274, 313, 334, 349, 366, 391, 407, 427, 471, 506, 515, 566, 603, 628, 647, 676, 682, 691, 700, 732, 761, 769, 782, 808, 829, 852, 860, 864, 867, 874, 883, 886, 924, 966, 990, 999, 1012, 1037, 1069, 1096, 1131, 1143, 1158, 1167, 1188, 1208, 1236, 1258, 1262, 1288, 1290, 1298, 1309, 1324, 1346, 1362, 1370, 1376, 1381, 1388, 1400, 1404, 1423, 1457, 1462, 1467, 1470, 1478, 1484, 1488, 1490, 1494, 1502, 1508, 1512, 1526, 1588, 1664, 2988, 3017, 3020, 3024, 3030, 3040, 3050, 3050, 3062, 3072, 3092, 3094, 3095, 3097, 3102, 3102, 3105, 3122, 3134, 3146, 3505, 3524, 3556, 3590
Zero-point energy: 954.7 kJ/mol
Entropy at 298.15 K (vibrations below 60 cm^-1 counted as 60): 574.7 J/(mol K)
Rotational constants (GHz): 0.515, 0.383, 0.367

**C[Si](C)(C)[C@]12CCN[C@]1([C@H](O)c1cccc3ccncc13)SCC2, C19H26N2OSSi**

Frequencies (harmonic, cm-1): 34, 42, 53, 73, 116, 133, 137, 166, 182, 186, 193, 197, 202, 205, 222, 230, 233, 247, 250, 256, 285, 308, 324, 340, 360, 371, 382, 416, 444, 471, 476, 500, 513, 530, 574, 584, 608, 616, 639, 660, 681, 683, 689, 692, 696, 725, 742, 759, 764, 771, 788, 806, 811, 816, 836, 843, 851, 859, 861, 872, 904, 922, 930, 948, 952, 964, 970, 989, 998, 1008, 1036, 1039, 1079, 1087, 1091, 1104, 1123, 1136, 1156, 1173, 1176, 1195, 1220, 1238, 1241, 1260, 1261, 1266, 1283, 1285, 1288, 1294, 1306, 1309, 1315, 1326, 1356, 1381, 1400, 1418, 1430, 1444, 1461, 1463, 1466, 1474, 1477, 1478, 1482, 1483, 1497, 1513, 1523, 1528, 1533, 1622, 1632, 1669, 3023, 3024, 3029, 3044, 3055, 3060, 3072, 3080, 3087, 3099, 3102, 3105, 3109, 3112, 3122, 3128, 3130, 3140, 3159, 3174, 3176, 3180, 3195, 3199, 3562, 3666
Zero-point energy: 1099.0 kJ/mol
Entropy at 298.15 K (vibrations below 60 cm^-1 counted as 60): 646.9 J/(mol K)
Rotational constants (GHz): 0.439, 0.149, 0.142

**C[Si](C)(C)[C@]12CCN[C@@]1([C@H](O)c1cccc3ccncc13)SCC2, C19H26N2OSSi**

Frequencies (harmonic, cm-1): 36, 42, 53, 62, 86, 98, 128, 144, 148, 158, 161, 169, 179, 188, 206, 220, 222, 228, 238, 251, 258, 280, 285, 322, 344, 371, 402, 409, 426, 448, 472, 498, 510, 526, 540, 563, 574, 607, 638, 642, 664, 676, 691, 696, 701, 716, 757, 763, 766, 772, 795, 808, 818, 830, 846, 849, 857, 864, 876, 881, 888, 926, 928, 941, 959, 984, 988, 997, 1002, 1012, 1046, 1059, 1070, 1082, 1096, 1124, 1137, 1150, 1167, 1180, 1198, 1202, 1222, 1237, 1243, 1250, 1261, 1271, 1289, 1290, 1294, 1301, 1301, 1328, 1341, 1356, 1359, 1368, 1404, 1424, 1443, 1452, 1453, 1458, 1463, 1469, 1472, 1474, 1478, 1481, 1486, 1494, 1506, 1526, 1534, 1621, 1631, 1666, 2993, 3027, 3028, 3028, 3040, 3051, 3058, 3087, 3089, 3091, 3102, 3104, 3104, 3106, 3116, 3118, 3119, 3141, 3178, 3180, 3196, 3197, 3211, 3213, 3533, 3670
Zero-point energy: 1096.5 kJ/mol
Entropy at 298.15 K (vibrations below 60 cm^-1 counted as 60): 668.6 J/(mol K)
Rotational constants (GHz): 0.355, 0.167, 0.143

**C[Si](C)(C)[C@]12CCN[C@@]1([C@@H](O)c1cccc3ccncc13)SCC2, C19H26N2OSSi**

Frequencies (harmonic, cm-1): 18, 44, 46, 54, 59, 109, 141, 146, 148, 163, 172, 174, 188, 193, 195, 211, 228, 233, 237, 257, 258, 283, 317, 327, 351, 374, 391, 405, 429, 453, 464, 472, 512, 528, 533, 566, 588, 639, 650, 658, 679, 682, 693, 698, 717, 720, 750, 761, 767, 779, 792, 809, 816, 840, 851, 857, 862, 866, 881, 892, 904, 928, 931, 933, 953, 969, 985, 995, 1004, 1012, 1031, 1058, 1067, 1084, 1093, 1103, 1116, 1134, 1144, 1167, 1184, 1199, 1221, 1230, 1243, 1249, 1260, 1270, 1288, 1289, 1293, 1304, 1306, 1328, 1343, 1347, 1360, 1370, 1406, 1422, 1437, 1448, 1450, 1458, 1459, 1469, 1471, 1473, 1476, 1483, 1491, 1495, 1504, 1534, 1538, 1620, 1631, 1667, 3010, 3027, 3027, 3029, 3038, 3048, 3075, 3081, 3086, 3099, 3103, 3104, 3108, 3112, 3115, 3117, 3132, 3141, 3178, 3179, 3190, 3194, 3197, 3207, 3550, 3645
Zero-point energy: 1096.6 kJ/mol
Entropy at 298.15 K (vibrations below 60 cm^-1 counted as 60): 667.3 J/(mol K)
Rotational constants (GHz): 0.370, 0.163, 0.146